Computed conformers (isolated molecules, atoms numbered as in the SMILES, hydrogens last, from a machine-learned potential, ±0.4 kJ/mol)

**O=C(O)CC(=O)OCC1CC1**

| conformer | shape | energy above the lowest (kJ/mol) |
| --- | --- | --- |
| 1 | O1-C2-O3-H12 178°; O1-C2-C4-C5 -169°; C2-C4-C5-O6 -13°; C4-C5-O7-C8 179°; C5-O7-C8-C9 79°; hydrogen bond O3-H···O6 1.74 Å | 0.0 |
| 2 | O1-C2-O3-H12 1°; O1-C2-C4-C5 6°; C2-C4-C5-O6 -100°; C4-C5-O7-C8 -174°; C5-O7-C8-C9 92° | 3.5 |
| 3 | O1-C2-O3-H12 -1°; O1-C2-C4-C5 -4°; C2-C4-C5-O6 100°; C4-C5-O7-C8 175°; C5-O7-C8-C9 -173° | 4.3 |
| 4 | O1-C2-O3-H12 -1°; O1-C2-C4-C5 -5°; C2-C4-C5-O6 101°; C4-C5-O7-C8 176°; C5-O7-C8-C9 97° | 4.4 |
| 5 | O1-C2-O3-H12 0°; O1-C2-C4-C5 -2°; C2-C4-C5-O6 100°; C4-C5-O7-C8 175°; C5-O7-C8-C9 -180° | 4.7 |

**O=C(O)CC(=O)OCCc1ccccc1**

| conformer | shape | energy above the lowest (kJ/mol) |
| --- | --- | --- |
| 1 | O1-C2-O3-H16 -9°; O1-C2-C4-C5 124°; C2-C4-C5-O6 131°; C4-C5-O7-C8 168°; C5-O7-C8-C9 -155° | 0.0 |
| 2 | O1-C2-O3-H16 179°; O1-C2-C4-C5 -178°; C2-C4-C5-O6 -2°; C4-C5-O7-C8 -179°; C5-O7-C8-C9 82°; hydrogen bond O3-H···O6 1.74 Å | 3.3 |
| 3 | O1-C2-O3-H16 0°; O1-C2-C4-C5 4°; C2-C4-C5-O6 87°; C4-C5-O7-C8 178°; C5-O7-C8-C9 -86° | 3.7 |
| 4 | O1-C2-O3-H16 0°; O1-C2-C4-C5 -3°; C2-C4-C5-O6 91°; C4-C5-O7-C8 178°; C5-O7-C8-C9 -85° | 3.7 |
| 5 | O1-C2-O3-H16 -179°; O1-C2-C4-C5 173°; C2-C4-C5-O6 10°; C4-C5-O7-C8 -175°; C5-O7-C8-C9 76°; hydrogen bond O3-H···O6 1.74 Å | 3.9 |

**O=C(O)CC(=O)OCOC(F)(F)F**

| conformer | shape | energy above the lowest (kJ/mol) |
| --- | --- | --- |
| 1 | O1-C2-O3-H14 0°; O1-C2-C4-C5 -4°; C2-C4-C5-O6 102°; C4-C5-O7-C8 177°; C5-O7-C8-O9 84° | 0.0 |
| 2 | O1-C2-O3-H14 0°; O1-C2-C4-C5 -1°; C2-C4-C5-O6 101°; C4-C5-O7-C8 177°; C5-O7-C8-O9 83° | 0.0 |
| 3 | O1-C2-O3-H14 0°; O1-C2-C4-C5 4°; C2-C4-C5-O6 -102°; C4-C5-O7-C8 -173°; C5-O7-C8-O9 81° | 2.4 |
| 4 | O1-C2-O3-H14 0°; O1-C2-C4-C5 -2°; C2-C4-C5-O6 99°; C4-C5-O7-C8 176°; C5-O7-C8-O9 179° | 5.2 |

**O=C(O)CC(=O)OCc1cccs1**

| conformer | shape | energy above the lowest (kJ/mol) |
| --- | --- | --- |
| 1 | O1-C2-O3-H14 179°; O1-C2-C4-C5 -178°; C2-C4-C5-O6 -2°; C4-C5-O7-C8 -177°; C5-O7-C8-C9 82°; hydrogen bond O3-H···O6 1.74 Å | 0.0 |
| 2 | O1-C2-O3-H14 -1°; O1-C2-C4-C5 -5°; C2-C4-C5-O6 100°; C4-C5-O7-C8 178°; C5-O7-C8-C9 83° | 2.7 |
| 3 | O1-C2-O3-H14 -2°; O1-C2-C4-C5 137°; C2-C4-C5-O6 122°; C4-C5-O7-C8 174°; C5-O7-C8-C9 -81° | 3.2 |
| 4 | O1-C2-O3-H14 -3°; O1-C2-C4-C5 104°; C2-C4-C5-O6 -13°; C4-C5-O7-C8 175°; C5-O7-C8-C9 -82° | 3.4 |
| 5 | O1-C2-O3-H14 -1°; O1-C2-C4-C5 121°; C2-C4-C5-O6 140°; C4-C5-O7-C8 -176°; C5-O7-C8-C9 82° | 4.2 |

**O=C(O)CCC(=O)OCBr**

| conformer | shape | energy above the lowest (kJ/mol) |
| --- | --- | --- |
| 1 | O1-C2-O3-H11 0°; O1-C2-C4-C5 7°; C2-C4-C5-C6 66°; C4-C5-C6-O7 19°; C5-C6-O8-C9 -177° | 0.0 |
| 2 | O1-C2-O3-H11 -1°; O1-C2-C4-C5 6°; C2-C4-C5-C6 67°; C4-C5-C6-O7 17°; C5-C6-O8-C9 -179° | 9.3 |
| 3 | O1-C2-O3-H11 1°; O1-C2-C4-C5 0°; C2-C4-C5-C6 -59°; C4-C5-C6-O7 155°; C5-C6-O8-C9 178° | 12.9 |
| 4 | O1-C2-O3-H11 0°; O1-C2-C4-C5 0°; C2-C4-C5-C6 -180°; C4-C5-C6-O7 1°; C5-C6-O8-C9 -180° | 13.6 |
| 5 | O1-C2-O3-H11 -176°; O1-C2-C4-C5 107°; C2-C4-C5-C6 77°; C4-C5-C6-O7 -4°; C5-C6-O8-C9 -178°; hydrogen bond O3-H···O7 1.87 Å | 14.3 |

**O=C(O)CCC(=O)OCC(F)(F)F**

| conformer | shape | energy above the lowest (kJ/mol) |
| --- | --- | --- |
| 1 | O1-C2-O3-H14 -1°; O1-C2-C4-C5 6°; C2-C4-C5-C6 66°; C4-C5-C6-O7 19°; C5-C6-O8-C9 -179° | 0.0 |
| 2 | O1-C2-O3-H14 0°; O1-C2-C4-C5 -12°; C2-C4-C5-C6 -67°; C4-C5-C6-O7 -12°; C5-C6-O8-C9 177° | 0.0 |
| 3 | O1-C2-O3-H14 -1°; O1-C2-C4-C5 11°; C2-C4-C5-C6 67°; C4-C5-C6-O7 13°; C5-C6-O8-C9 180° | 2.4 |
| 4 | O1-C2-O3-H14 0°; O1-C2-C4-C5 1°; C2-C4-C5-C6 -179°; C4-C5-C6-O7 1°; C5-C6-O8-C9 -180° | 4.5 |
| 5 | O1-C2-O3-H14 0°; O1-C2-C4-C5 -7°; C2-C4-C5-C6 175°; C4-C5-C6-O7 -7°; C5-C6-O8-C9 -178° | 4.7 |